Calculated geometry (gas phase, Å, at the energy minimum)

CNc1nnn(CN)c1S, C4H9N5S:

19
CNc1nnn(CN)c1S C4H9N5S
H 2.123 2.483 -0.701
C -0.610 -0.597 0.511
N -0.989 0.466 -1.340
H -0.107 -1.790 2.021
C -2.168 -1.966 1.750
H 2.096 0.629 -2.153
H 2.261 0.580 1.542
S 2.225 -0.429 0.657
H -2.272 -2.738 0.985
N 0.315 0.486 -1.114
H -2.976 -1.252 1.619
H 0.763 3.107 -1.376
H -2.256 -2.418 2.734
N 1.578 2.534 -1.550
C 1.202 1.229 -2.008
H 0.657 1.304 -2.944
N -0.896 -1.265 1.678
C 0.621 -0.166 0.048
N -1.568 -0.197 -0.357

Rotational constants (GHz): 1.841, 0.850, 0.616

COc1cc2cc3nocc3cc2cn1, C11H8N2O2:

23
COc1cc2cc3nocc3cc2cn1 C11H8N2O2
H -1.079 -3.778 -3.147
H -2.203 -0.626 1.330
C 0.934 -1.336 -2.308
C -0.372 -2.996 -2.935
C 0.229 1.543 1.467
C -0.572 -0.569 -0.100
C 0.647 0.135 -0.443
H -0.296 2.040 4.048
H -1.233 3.157 3.044
C -0.277 -2.028 -1.962
O 0.599 2.576 2.249
C 1.016 1.222 0.401
C -1.287 -0.111 1.053
H -1.948 -2.145 -0.567
C -0.231 2.883 3.365
N -0.924 0.884 1.804
C -1.034 -1.637 -0.844
H 0.252 3.724 3.851
C 1.397 -0.248 -1.543
O 0.660 -2.896 -3.765
H 2.308 0.269 -1.809
H 1.912 1.792 0.204
N 1.503 -1.855 -3.394

Rotational constants (GHz): 2.345, 0.313, 0.277

C[S@@](=O)CNC(=O)CC(C)(C)C, C8H17NO2S:

29
C[S@@](=O)CNC(=O)CC(C)(C)C C8H17NO2S
H 0.065 -2.387 1.334
C 2.215 0.017 -2.101
C -0.480 1.301 -0.435
O 0.344 2.200 -0.407
H 1.558 0.333 1.097
H 1.418 -0.644 2.562
H 0.905 1.048 2.562
H -1.308 1.676 1.450
H -2.298 -0.883 2.603
H -0.939 1.048 -3.650
C -0.207 1.009 -2.845
C -1.198 0.808 0.799
S 0.974 -0.291 -3.356
H -1.335 0.321 3.467
C -0.471 -0.309 1.577
H -2.197 0.456 0.532
H 2.978 -0.746 -2.231
H -0.817 -1.367 3.433
O 0.304 -1.568 -2.989
H 2.636 1.010 -2.246
C -1.281 -0.573 2.845
H -1.365 -0.168 -1.566
N -0.838 0.688 -1.605
H 1.760 -0.066 -1.118
H 0.313 1.960 -2.754
H -1.415 -1.936 0.493
C 0.936 0.134 1.969
C -0.411 -1.595 0.754
H 0.152 -1.479 -0.172

Rotational constants (GHz): 1.366, 0.481, 0.445